**Enthalpies of isomers, computed (gas phase, 298.15 K)**

C14H18O (±0.2 kcal/mol):

| isomer | ΔH relative to the lowest isomer listed (kcal/mol) |
| --- | --- |
| OCC[C@@H]1C[C@@H]1/C=C\Cc1ccccc1 | 0.6 |
| OCC[C@@H]1C[C@@H]1/C=C/Cc1ccccc1 | 0.9 |
| OCC[C@@H]1C[C@H]1/C=C/Cc1ccccc1 | 1.0 |
| OCC[C@@H]1C[C@H]1/C=C\Cc1ccccc1 | 0.0 |

C13H13Cl (±0.2 kcal/mol):

| isomer | ΔH relative to the lowest isomer listed (kcal/mol) |
| --- | --- |
| ClC/C=C/C=C/C=C\c1ccccc1 | 2.4 |
| ClC/C=C/C=C\C=C/c1ccccc1 | 4.0 |
| ClC/C=C/C=C/C=C/c1ccccc1 | 0.0 |
| ClC/C=C/C=C\C=C\c1ccccc1 | 1.5 |

C8H9NO3 (±0.2 kcal/mol):

| isomer | ΔH relative to the lowest isomer listed (kcal/mol) |
| --- | --- |
| O=[N+]([O-])[C@@H]1CC[C@H]1c1ccco1 | 0.0 |
| O=[N+]([O-])[C@@H]1CC[C@@H]1c1ccco1 | 1.7 |

C7H9ClO4 (±0.5 kcal/mol):

| isomer | ΔH relative to the lowest isomer listed (kcal/mol) |
| --- | --- |
| C=C[C@@H](Cl)OC(=O)CCC(=O)O | 4.2 |
| O=C(O)C/C=C\C(=O)OCCCl | 5.1 |
| C=C[C@@H](OC(=O)CCl)C(=O)OC | 22.4 |
| CC(=O)O[C@@H]1C(=O)OC[C@H]1CCl | 0.0 |
| COC(=O)[C@@H]1C(=O)OC[C@H]1CCl | 1.9 |
| CC(=O)OCOC(=O)/C=C/CCl | 11.8 |
| CC(=O)CCC(=O)OC(=O)CCl | 2.7 |
| O=C[C@@H]1C[C@@H]2CO[C@@H](Cl)[C@]2(O)O1 | 26.4 |
| COC(=O)/C(O)=C/C(=O)CCCl | 13.6 |
| CC(=O)OCC(=O)C(=O)CCCl | 13.6 |
| COC(=O)[C@@H](O)/C=C/C(=O)CCl | 26.8 |
| CC(=O)CC(=O)OC(=O)CCCl | 1.4 |

C15H28BN3O4 (±0.3 kcal/mol):

| isomer | ΔH relative to the lowest isomer listed (kcal/mol) |
| --- | --- |
| CC(C)(C)[C@@]12C[C@@H](C=O)CC[C@H]1[C@@](C=O)(NN)N[C@@H](B(O)O)C2 | 11.2 |
| CC(C)(C)[C@@]12C[C@@H](C=O)CC[C@H]1[C@@](C=O)(NN)N[C@H](B(O)O)C2 | 14.7 |
| CC(C)(C)[C@@]12C[C@@H](C=O)CC[C@@H]1[C@@](C=O)(NN)N[C@@H](B(O)O)C2 | 1.1 |
| CC(C)(C)[C@@]12C[C@@H](C=O)CC[C@@H]1[C@@](C=O)(NN)N[C@H](B(O)O)C2 | 0.0 |

C12H10N4O4S (±0.3 kcal/mol):

| isomer | ΔH relative to the lowest isomer listed (kcal/mol) |
| --- | --- |
| C#C[C@@H]1SC[C@@H](OCOC(=O)c2conn2)c2[nH]cnc21 | 1.3 |
| C#C[C@@H]1SC[C@H](OCOC(=O)c2conn2)c2[nH]cnc21 | 0.0 |